# Calculated vibrations (isolated molecules, harmonic)

## CS[C@H]1CC[C@H]2CSCO[C@]21N(C)c1cnn[nH]1, C11H18N4OS2

Vibrational wavenumbers, cm⁻¹: 42, 74, 90, 97, 113, 126, 142, 150, 158, 174, 186, 197, 226, 257, 279, 323, 350, 355, 389, 424, 434, 468, 512, 577, 610, 612, 640, 662, 702, 720, 738, 740, 755, 775, 780, 831, 844, 857, 936, 972, 984, 986, 992, 1007, 1022, 1025, 1058, 1062, 1068, 1074, 1092, 1107, 1138, 1141, 1151, 1180, 1189, 1231, 1251, 1258, 1268, 1277, 1286, 1298, 1315, 1319, 1348, 1354, 1362, 1366, 1372, 1383, 1398, 1460, 1464, 1471, 1474, 1475, 1489, 1490, 1513, 1514, 1521, 1625, 2999, 3035, 3045, 3047, 3061, 3061, 3067, 3074, 3106, 3113, 3117, 3130, 3136, 3144, 3149, 3167, 3287, 3633
Zero-point energy: 8.093 eV
Entropy at 298.15 K (vibrations below 60 cm^-1 counted as 60): 552.6 J/(mol K)
Rotational constants (GHz): 0.542, 0.323, 0.261

## CS[C@H]1CC[C@@H]2CSCO[C@]21N(C)c1cnn[nH]1, C11H18N4OS2

Vibrational wavenumbers, cm⁻¹: 45, 53, 84, 98, 102, 145, 154, 165, 178, 192, 215, 226, 255, 282, 302, 325, 338, 353, 374, 421, 444, 462, 507, 537, 612, 620, 643, 708, 713, 728, 741, 746, 749, 763, 767, 793, 846, 890, 925, 940, 970, 982, 987, 994, 1001, 1041, 1056, 1062, 1066, 1074, 1114, 1126, 1135, 1154, 1166, 1170, 1184, 1218, 1232, 1245, 1262, 1269, 1277, 1297, 1300, 1335, 1340, 1351, 1354, 1363, 1367, 1390, 1418, 1461, 1462, 1471, 1472, 1479, 1492, 1501, 1511, 1525, 1536, 1625, 3008, 3042, 3045, 3060, 3067, 3068, 3075, 3084, 3095, 3109, 3119, 3126, 3136, 3141, 3156, 3200, 3286, 3649
Zero-point energy: 8.105 eV
Entropy at 298.15 K (vibrations below 60 cm^-1 counted as 60): 548.3 J/(mol K)
Rotational constants (GHz): 0.451, 0.326, 0.282

## CS[C@H]1CC[C@@H]2CSCO[C@@]21N(C)c1cnn[nH]1, C11H18N4OS2

Vibrational wavenumbers, cm⁻¹: 37, 63, 74, 86, 90, 129, 152, 160, 180, 185, 199, 213, 230, 254, 295, 300, 338, 344, 384, 413, 434, 483, 516, 577, 615, 628, 661, 708, 719, 733, 741, 749, 753, 765, 772, 794, 837, 849, 935, 954, 979, 981, 987, 997, 1021, 1039, 1050, 1055, 1060, 1067, 1092, 1110, 1123, 1150, 1155, 1176, 1196, 1224, 1233, 1254, 1263, 1276, 1293, 1296, 1306, 1321, 1335, 1350, 1357, 1361, 1367, 1383, 1392, 1462, 1462, 1471, 1475, 1476, 1484, 1490, 1504, 1506, 1528, 1630, 3025, 3045, 3048, 3052, 3064, 3067, 3074, 3087, 3102, 3107, 3111, 3128, 3133, 3140, 3150, 3168, 3288, 3654
Zero-point energy: 8.092 eV
Entropy at 298.15 K (vibrations below 60 cm^-1 counted as 60): 555.2 J/(mol K)
Rotational constants (GHz): 0.485, 0.334, 0.249